Conformers, computed (gas phase, atoms numbered as in the SMILES, hydrogens last, from a machine-learned potential, ±0.004 eV)

CS(=O)(=O)[C@@H]1C=C[C@H](C2CC2)C=C1

| conformer | shape | energy above the lowest (eV) |
| --- | --- | --- |
| 1 | C1-S2-C5-C6 63°; C7-C8-C9-C10 152° | 0.000 |
| 2 | C1-S2-C5-C6 63°; C7-C8-C9-C10 39° | 0.061 |
| 3 | C1-S2-C5-C6 -60°; C7-C8-C9-C10 83° | 0.083 |
| 4 | C1-S2-C5-C6 -176°; C7-C8-C9-C10 -47° | 0.140 |

CS(=O)(=O)[C@@H]1C=C[C@@H](C2CC2)C=C1

| conformer | shape | energy above the lowest (eV) |
| --- | --- | --- |
| 1 | C1-S2-C5-C6 64°; C7-C8-C9-C10 -83° | 0.000 |
| 2 | C1-S2-C5-C6 64°; C7-C8-C9-C10 46° | 0.064 |
| 3 | C1-S2-C5-C6 -178°; C7-C8-C9-C10 -82° | 0.106 |
| 4 | C1-S2-C5-C6 -58°; C7-C8-C9-C10 158° | 0.180 |

O=C(CCc1ccccc1)C(=O)Cc1cccs1

| conformer | shape | energy above the lowest (eV) |
| --- | --- | --- |
| 1 | O1-C2-C3-C4 -18°; C2-C3-C4-C5 -67°; C3-C4-C5-C6 -70°; O1-C2-C11-O12 -144°; C2-C11-C13-C14 70° | 0.000 |
| 2 | O1-C2-C3-C4 29°; C2-C3-C4-C5 70°; C3-C4-C5-C6 -96°; O1-C2-C11-O12 154°; C2-C11-C13-C14 -68° | 0.022 |
| 3 | O1-C2-C3-C4 -107°; C2-C3-C4-C5 -177°; C3-C4-C5-C6 87°; O1-C2-C11-O12 -146°; C2-C11-C13-C14 68° | 0.051 |
| 4 | O1-C2-C3-C4 -79°; C2-C3-C4-C5 -53°; C3-C4-C5-C6 -70°; O1-C2-C11-O12 -150°; C2-C11-C13-C14 -179° | 0.063 |
| 5 | O1-C2-C3-C4 -107°; C2-C3-C4-C5 -177°; C3-C4-C5-C6 -101°; O1-C2-C11-O12 -146°; C2-C11-C13-C14 72° | 0.075 |